## Electron affinities of radicals (calculated, isolated molecules, 298.15 K, ±0.5 kcal/mol)

{"radical": "COCC(=C[CH]C(=O)O)C1CC1", "anion": "COCC(=C[CH-]C(=O)O)C1CC1", "electron_affinity_kcal_per_mol": 46.3}
{"radical": "COCC(=CCC([O])=O)C1CC1", "anion": "COCC(=CCC(=O)[O-])C1CC1", "electron_affinity_kcal_per_mol": 83.0}